Calculated electron affinities of radicals (isolated molecules, 298.15 K, ±2 kJ/mol)

radical	anion	electron affinity (kJ/mol)
CN1CC(C[NH])CC1=O	CN1CC(C[NH-])CC1=O	116
CN1CC([NH])CC1=O	CN1CC([NH-])CC1=O	129
CN1CC[CH]C1=O	CN1CC[CH-]C1=O	136
CN1CC(CN)[CH]C1=O	CN1CC(CN)[CH-]C1=O	158
CN1CC(N)[CH]C1=O	CN1CC(N)[CH-]C1=O	163
CN1CC(S)[CH]C1=O	CN1CC(S)[CH-]C1=O	178
CN1CC(O)[CH]C1=O	CN1CC(O)[CH-]C1=O	192
CN1CC(C=O)[CH]C1=O	CN1CC(C=O)[CH-]C1=O	195
CN1C[C](C=O)CC1=O	CN1C[C-](C=O)CC1=O	196
COC(=O)[C]1CC(=O)N(C(C)=O)C1	COC(=O)[C-]1CC(=O)N(C(C)=O)C1	201
[CH2]C(=O)N1CC(C(=O)OC)CC1=O	[CH2-]C(=O)N1CC(C(=O)OC)CC1=O	203
COC(=O)[C]1CC(=O)N(Br)C1	COC(=O)[C-]1CC(=O)N(Br)C1	210
CN1C[C](S(C)(=O)=O)CC1=O	CN1C[C-](S(C)(=O)=O)CC1=O	220
COC(=O)C1[CH]C(=O)N(Br)C1	COC(=O)C1[CH-]C(=O)N(Br)C1	221
COC(=O)[C]1CC(=O)N(C(=O)O)C1	COC(=O)[C-]1CC(=O)N(C(=O)O)C1	226
CN1CC(S(C)(=O)=O)[CH]C1=O	CN1CC(S(C)(=O)=O)[CH-]C1=O	229
COC(=O)C1[CH]C(=O)N(C(C)=O)C1	COC(=O)C1[CH-]C(=O)N(C(C)=O)C1	233
COC(=O)[C]1CC(=O)N(C#N)C1	COC(=O)[C-]1CC(=O)N(C#N)C1	236
CN1CC([O])CC1=O	CN1CC([O-])CC1=O	236
CN1CC([S])CC1=O	CN1CC([S-])CC1=O	247
COC(=O)C1[CH]C(=O)N(C#N)C1	COC(=O)C1[CH-]C(=O)N(C#N)C1	251
[CH2]S(=O)(=O)C1CC(=O)N(C)C1	[CH2-]S(=O)(=O)C1CC(=O)N(C)C1	252
COC(=O)C1[CH]C(=O)N(C(=O)O)C1	COC(=O)C1[CH-]C(=O)N(C(=O)O)C1	276
COC(=O)C1CC(=O)N(C([O])=O)C1	COC(=O)C1CC(=O)N(C(=O)[O-])C1	378